## Conformers (computed, gas phase, atoms numbered as in the SMILES, hydrogens last, from a machine-learned potential, ±0.004 eV)

### C(=C/[C@H]1C[C@H]1Oc1ccccc1)/C1CC1

conformer	shape	relative energy (eV)
1	C1-C2-C3-C4 146°; C4-C5-O6-C7 153°; C5-O6-C7-C8 177°; C2-C1-C13-C14 144°	0.000
2	C1-C2-C3-C4 170°; C4-C5-O6-C7 152°; C5-O6-C7-C8 -4°; C2-C1-C13-C14 -154°	0.001
3	C1-C2-C3-C4 173°; C4-C5-O6-C7 151°; C5-O6-C7-C8 176°; C2-C1-C13-C14 135°	0.001
4	C1-C2-C3-C4 149°; C4-C5-O6-C7 150°; C5-O6-C7-C8 -176°; C2-C1-C13-C14 54°	0.052
5	C1-C2-C3-C4 140°; C4-C5-O6-C7 153°; C5-O6-C7-C8 -4°; C2-C1-C13-C14 -53°	0.057

### C(=C/[C@H]1C[C@@H]1Oc1ccccc1)/C1CC1

conformer	shape	relative energy (eV)
1	C1-C2-C3-C4 172°; C4-C5-O6-C7 -145°; C5-O6-C7-C8 179°; C2-C1-C13-C14 -151°	0.000
2	C1-C2-C3-C4 146°; C4-C5-O6-C7 -149°; C5-O6-C7-C8 1°; C2-C1-C13-C14 74°	0.077
3	C1-C2-C3-C4 161°; C4-C5-O6-C7 -146°; C5-O6-C7-C8 0°; C2-C1-C13-C14 -146°	0.080
4	C1-C2-C3-C4 50°; C4-C5-O6-C7 -151°; C5-O6-C7-C8 2°; C2-C1-C13-C14 149°	0.093
5	C1-C2-C3-C4 140°; C4-C5-O6-C7 82°; C5-O6-C7-C8 -1°; C2-C1-C13-C14 -122°	0.133

### C(=C\[C@H]1C[C@H]1Oc1ccccc1)/C1CC1

conformer	shape	relative energy (eV)
1	C1-C2-C3-C4 146°; C4-C5-O6-C7 153°; C5-O6-C7-C8 174°; C2-C1-C13-C14 -145°	0.000
2	C1-C2-C3-C4 154°; C4-C5-O6-C7 146°; C5-O6-C7-C8 4°; C2-C1-C13-C14 -17°	0.007
3	C1-C2-C3-C4 27°; C4-C5-O6-C7 -80°; C5-O6-C7-C8 0°; C2-C1-C13-C14 20°	0.127

### C(=C\[C@H]1C[C@@H]1Oc1ccccc1)/C1CC1

conformer	shape	relative energy (eV)
1	C1-C2-C3-C4 152°; C4-C5-O6-C7 -149°; C5-O6-C7-C8 -177°; C2-C1-C13-C14 -94°	0.000
2	C1-C2-C3-C4 21°; C4-C5-O6-C7 82°; C5-O6-C7-C8 0°; C2-C1-C13-C14 -22°	0.063
3	C1-C2-C3-C4 -83°; C4-C5-O6-C7 -151°; C5-O6-C7-C8 -174°; C2-C1-C13-C14 -20°	0.065
4	C1-C2-C3-C4 -74°; C4-C5-O6-C7 -150°; C5-O6-C7-C8 3°; C2-C1-C13-C14 -18°	0.067

### C(=C/[C@H]1C[C@@H]1Oc1ccccc1)/c1ccncc1

conformer	shape	relative energy (eV)
1	C1-C2-C3-C4 154°; C4-C5-O6-C7 -150°; C5-O6-C7-C8 -2°; C2-C1-C13-C14 -143°	0.000
2	C1-C2-C3-C4 157°; C4-C5-O6-C7 -146°; C5-O6-C7-C8 4°; C2-C1-C13-C14 -49°	0.046
3	C1-C2-C3-C4 -120°; C4-C5-O6-C7 85°; C5-O6-C7-C8 -4°; C2-C1-C13-C14 156°	0.091
4	C1-C2-C3-C4 -117°; C4-C5-O6-C7 86°; C5-O6-C7-C8 177°; C2-C1-C13-C14 -28°	0.091

### C(=C/[C@H]1C[C@H]1c1ccccc1)/Oc1ccccc1

conformer	shape	relative energy (eV)
1	C1-C2-C3-C4 -14°; C4-C5-C6-C7 -41°; C2-C1-O12-C13 -144°; C1-O12-C13-C14 -159°	0.000
2	C1-C2-C3-C4 -12°; C4-C5-C6-C7 144°; C2-C1-O12-C13 -145°; C1-O12-C13-C14 24°	0.000
3	C1-C2-C3-C4 149°; C4-C5-C6-C7 -36°; C2-C1-O12-C13 -149°; C1-O12-C13-C14 -157°	0.003
4	C1-C2-C3-C4 152°; C4-C5-C6-C7 -41°; C2-C1-O12-C13 -150°; C1-O12-C13-C14 -153°	0.004
5	C1-C2-C3-C4 -160°; C4-C5-C6-C7 156°; C2-C1-O12-C13 150°; C1-O12-C13-C14 -28°	0.010